Bond strengths of CC(=O)CCCCCF (computed, gas phase, 298.15 K, machine-learned potential, ±2 kJ/mol):

| bond | radicals formed | bond dissociation enthalpy (kJ/mol) |
| --- | --- | --- |
| C-C | acetyl radical (C[C]=O) + [CH2]CCCCF | 352 |
| C-C | [CH2]C(C)=O + [CH2]CCCF | 352 |
| C-C | methyl radical ([CH3]) + O=[C]CCCCCF | 354 |
| C-C | [CH2]CC(C)=O + [CH2]CCF | 375 |
| C-C | [CH2]CCC(C)=O + [CH2]CF | 379 |
| C-H | CC(=O)[CH]CCCCF + hydrogen atom ([H]) | 385 |
| C-C | [CH2]CCCC(C)=O + [CH2]F | 385 |
| C-H | [CH2]C(=O)CCCCCF + hydrogen atom ([H]) | 403 |
| C-H | CC(=O)CC[CH]CCF + hydrogen atom ([H]) | 414 |
| C-H | CC(=O)C[CH]CCCF + hydrogen atom ([H]) | 417 |
| C-H | CC(=O)CCCC[CH]F + hydrogen atom ([H]) | 417 |
| C-H | CC(=O)CCC[CH]CF + hydrogen atom ([H]) | 419 |
| C-F | [CH2]CCCCC(C)=O + fluorine atom ([F]) | 475 |